**Geometry (calculated, isolated molecules, Å, at the energy minimum)**

**C=C[C@H]1CC[C@@H](S(C)(=O)=O)[C@H](C(N)=O)C1, C10H17NO3S**

32
C=C[C@H]1CC[C@@H](S(C)(=O)=O)[C@H](C(N)=O)C1 C10H17NO3S
C 0.0143 0.4278 3.8643
C 0.7793 -0.1629 2.9474
C 0.3776 -0.5049 1.5426
C -1.0685 -0.1631 1.2082
C -1.4159 -0.5713 -0.2205
C -0.4419 -0.0460 -1.2792
S -0.7100 1.6735 -1.7073
C -2.2448 1.6486 -2.5854
O -0.8980 2.4595 -0.5188
O 0.3132 2.0504 -2.6440
C 1.0284 -0.2406 -0.8946
C 1.4089 -1.6993 -1.1414
N 2.6877 -2.0232 -0.8091
O 0.6374 -2.5236 -1.5954
C 1.3059 0.1989 0.5487
H 0.3993 0.6427 4.8504
H -1.0077 0.7140 3.6611
H 1.8005 -0.4215 3.2114
H 0.5169 -1.5874 1.4163
H -1.7421 -0.6800 1.8935
H -1.2217 0.9087 1.3368
H -1.3890 -1.6586 -0.3060
H -2.4346 -0.2631 -0.4604
H -0.6137 -0.5722 -2.2201
H -2.4106 2.6789 -2.8915
H -2.1510 1.0059 -3.4558
H -3.0439 1.3208 -1.9276
H 1.6431 0.3563 -1.5745
H 3.3660 -1.3140 -0.6079
H 3.0129 -2.9343 -1.0773
H 2.3477 0.0031 0.8084
H 1.1545 1.2769 0.6273

Rotational constants (GHz): 0.659, 0.473, 0.342

**C=C[C@H]1CC[C@H]([N+](=O)[O-])C[C@H]1c1ccccc1, C14H17NO2**

34
C=C[C@H]1CC[C@H]([N+](=O)[O-])C[C@H]1c1ccccc1 C14H17NO2
C -0.5254 1.9664 3.0754
C 0.0599 1.3835 2.0304
C -0.5466 1.3091 0.6632
C 0.3328 2.0112 -0.3753
C -0.2836 1.9476 -1.7695
C -0.5454 0.5025 -2.1636
N -1.2047 0.4799 -3.5154
O -2.3114 0.9879 -3.6129
O -0.5863 -0.0366 -4.4344
C -1.4499 -0.1963 -1.1617
C -0.8949 -0.1478 0.2711
C 0.1916 -1.1699 0.5439
C -0.0751 -2.1779 1.4740
C 0.8641 -3.1562 1.7787
C 2.1055 -3.1464 1.1551
C 2.3915 -2.1512 0.2288
C 1.4469 -1.1756 -0.0735
H -0.0484 1.9985 4.0440
H -1.5007 2.4279 2.9855
H 1.0367 0.9261 2.1510
H -1.5009 1.8470 0.6898
H 1.3333 1.5746 -0.3786
H 0.4556 3.0541 -0.0816
H -1.2366 2.4796 -1.7770
H 0.3691 2.4222 -2.5031
H 0.3794 -0.0426 -2.3240
H -2.4143 0.3140 -1.1822
H -1.6129 -1.2324 -1.4612
H -1.7238 -0.4337 0.9219
H -1.0374 -2.1922 1.9694
H 0.6246 -3.9225 2.5023
H 2.8408 -3.9035 1.3871
H 3.3535 -2.1292 -0.2637
H 1.7129 -0.4179 -0.7940

Rotational constants (GHz): 0.642, 0.341, 0.261

**C=C[C@H]1CC[C@@H]([N+](=O)[O-])C[C@H]1c1ccccc1, C14H17NO2**

34
C=C[C@H]1CC[C@@H]([N+](=O)[O-])C[C@H]1c1ccccc1 C14H17NO2
C 2.8224 -0.2394 1.0202
C 1.8334 0.4723 0.4819
C 0.4837 0.6341 1.1167
C 0.1614 2.1089 1.3951
C -0.0698 2.9057 0.1141
C -1.1757 2.2545 -0.7008
N -1.3592 3.0190 -1.9809
O -2.4364 3.5655 -2.1652
O -0.4153 3.0483 -2.7564
C -0.8665 0.8018 -1.0257
C -0.6602 0.0198 0.2725
C -0.4687 -1.4614 0.0581
C -0.9603 -2.3535 1.0120
C -0.7683 -3.7238 0.8805
C -0.0780 -4.2259 -0.2172
C 0.4145 -3.3482 -1.1757
C 0.2219 -1.9774 -1.0382
H 2.6898 -0.7622 1.9587
H 3.7840 -0.3245 0.5350
H 2.0089 0.9725 -0.4649
H 0.5054 0.0998 2.0700
H 0.9712 2.5618 1.9671
H -0.7380 2.1587 2.0155
H 0.8357 2.9375 -0.4918
H -0.3425 3.9346 0.3510
H -2.1356 2.3448 -0.1962
H -1.6858 0.3625 -1.5968
H 0.0244 0.7724 -1.6523
H -1.5707 0.1384 0.8711
H -1.5047 -1.9677 1.8656
H -1.1619 -4.3967 1.6294
H 0.0705 -5.2907 -0.3265
H 0.9513 -3.7289 -2.0331
H 0.6190 -1.3128 -1.7927

Rotational constants (GHz): 0.809, 0.285, 0.252

**C=C[C@H]1CC[C@@H](c2ccccc2)[C@H](S)C1, C14H18S**

33
C=C[C@H]1CC[C@@H](c2ccccc2)[C@H](S)C1 C14H18S
C 0.5613 -2.4233 2.6944
C 1.6236 -1.8310 2.1503
C 2.0058 -1.8022 0.6942
C 0.9287 -2.3092 -0.2628
C -0.2442 -1.3418 -0.3845
C 0.2104 0.0688 -0.7837
C -0.9708 0.9994 -0.8995
C -1.7491 1.3112 0.2182
C -2.8402 2.1652 0.1103
C -3.1752 2.7199 -1.1211
C -2.4092 2.4167 -2.2399
C -1.3145 1.5647 -2.1260
C 1.2628 0.5709 0.2110
S 1.9410 2.1985 -0.2409
C 2.4436 -0.3925 0.2795
H -0.1764 -2.9457 2.1010
H 0.4067 -2.4041 3.7635
H 2.3228 -1.3260 2.8112
H 2.8847 -2.4480 0.5938
H 1.3851 -2.4355 -1.2484
H 0.5775 -3.2954 0.0449
H -0.9562 -1.7058 -1.1272
H -0.7817 -1.2804 0.5633
H 0.6970 0.0156 -1.7635
H -1.5009 0.8861 1.1825
H -3.4293 2.3963 0.9868
H -4.0249 3.3822 -1.2060
H -2.6593 2.8443 -3.2008
H -0.7135 1.3396 -2.9976
H 0.8132 0.6548 1.2027
H 0.7746 2.8537 -0.2787
H 3.1906 -0.0116 0.9790
H 2.9161 -0.4356 -0.7060

Rotational constants (GHz): 0.883, 0.356, 0.308

**C=C[C@H]1CC[C@@H](c2ccccc2)[C@@H](S)C1, C14H18S**

33
C=C[C@H]1CC[C@@H](c2ccccc2)[C@@H](S)C1 C14H18S
C 2.8368 2.5929 -0.0570
C 1.8685 2.6131 -0.9716
C 1.4306 1.4737 -1.8542
C 1.9890 0.1078 -1.4550
C 1.3008 -0.4607 -0.2165
C -0.1983 -0.5998 -0.4620
C -0.9621 -1.3061 0.6305
C -0.5382 -1.3179 1.9588
C -1.2960 -1.9500 2.9410
C -2.4912 -2.5776 2.6112
C -2.9246 -2.5733 1.2894
C -2.1633 -1.9439 0.3122
C -0.8184 0.7708 -0.7948
S -0.8308 1.9266 0.6236
C -0.0977 1.4011 -1.9882
H 3.3969 1.6977 0.1740
H 3.0872 3.4846 0.4987
H 1.3437 3.5485 -1.1425
H 1.8076 1.7120 -2.8551
H 3.0667 0.1708 -1.3017
H 1.8351 -0.5823 -2.2898
H 1.4710 0.1996 0.6355
H 1.7218 -1.4358 0.0341
H -0.3255 -1.1984 -1.3740
H 0.3840 -0.8265 2.2338
H -0.9507 -1.9494 3.9655
H -3.0776 -3.0687 3.3746
H -3.8495 -3.0634 1.0192
H -2.5010 -1.9508 -0.7175
H -1.8636 0.6260 -1.0675
H -1.8140 1.3080 1.2883
H -0.3300 0.7780 -2.8568
H -0.5069 2.3933 -2.1862

Rotational constants (GHz): 1.139, 0.327, 0.324

**CC(=O)[C@H]1C[C@@H](F)CC[C@@H]1C(N)=O, C9H14FNO2**

27
CC(=O)[C@H]1C[C@@H](F)CC[C@@H]1C(N)=O C9H14FNO2
C 1.7698 1.6689 -1.9272
C 1.0500 1.4568 -0.6242
O 1.0254 2.3096 0.2394
C 0.3510 0.1207 -0.4351
C 1.3910 -0.9052 0.0394
C 0.7366 -2.2504 0.2653
F 1.7062 -3.1427 0.7166
C -0.3795 -2.1625 1.2777
C -1.4254 -1.1553 0.8123
C -0.8081 0.2204 0.5607
C -1.8682 1.1555 -0.0004
N -2.0016 2.3456 0.6450
O -2.5611 0.8363 -0.9500
H 2.4236 2.5324 -1.8592
H 2.3350 0.7836 -2.2148
H 1.0215 1.8399 -2.7033
H -0.0476 -0.2000 -1.4030
H 2.1958 -1.0101 -0.6888
H 1.8329 -0.5696 0.9808
H 0.3594 -2.6489 -0.6803
H 0.0493 -1.8565 2.2350
H -0.8271 -3.1463 1.4150
H -1.8957 -1.4940 -0.1126
H -2.2187 -1.0683 1.5549
H -0.4173 0.6258 1.4960
H -1.2126 2.6846 1.1670
H -2.5847 3.0295 0.1938

Rotational constants (GHz): 1.045, 0.621, 0.452